Conformers, computed (gas phase, atoms numbered as in the SMILES, hydrogens last, from a machine-learned potential, ±0.1 kcal/mol)

CC(C)(C)N1C[C@H](/C=N/O)C[C@@H]1C(=O)O/C=C/c1ccccc1:

conformer: shape | relative energy (kcal/mol)
- 1: C1-C2-N5-C6 55°; C6-C7-C8-N9 130°; C8-N9-O10-H37 -180°; C11-C12-C13-O14 -88°; C12-C13-O15-C16 -175° | 0.00
- 2: C1-C2-N5-C6 178°; C6-C7-C8-N9 -119°; C8-N9-O10-H37 180°; C11-C12-C13-O14 101°; C12-C13-O15-C16 176° | 1.87
- 3: C1-C2-N5-C6 61°; C6-C7-C8-N9 -119°; C8-N9-O10-H37 180°; C11-C12-C13-O14 -88°; C12-C13-O15-C16 -175° | 2.03
- 4: C1-C2-N5-C6 173°; C6-C7-C8-N9 130°; C8-N9-O10-H37 180°; C11-C12-C13-O14 -90°; C12-C13-O15-C16 -174° | 3.45
- 5: C1-C2-N5-C6 58°; C6-C7-C8-N9 132°; C8-N9-O10-H37 180°; C11-C12-C13-O14 103°; C12-C13-O15-C16 179° | 3.68

CC(C)(C)N1C[C@H](/C=N\O)C[C@H]1C(=O)O/C=C/c1ccccc1:

- 1: C1-C2-N5-C6 68°; C6-C7-C8-N9 114°; C8-N9-O10-H37 179°; C11-C12-C13-O14 -121°; C12-C13-O15-C16 179° | 0.00
- 2: C1-C2-N5-C6 68°; C6-C7-C8-N9 127°; C8-N9-O10-H37 -180°; C11-C12-C13-O14 -106°; C12-C13-O15-C16 -177° | 0.08
- 3: C1-C2-N5-C6 -171°; C6-C7-C8-N9 83°; C8-N9-O10-H37 178°; C11-C12-C13-O14 78°; C12-C13-O15-C16 178° | 0.27
- 4: C1-C2-N5-C6 58°; C6-C7-C8-N9 164°; C8-N9-O10-H37 -178°; C11-C12-C13-O14 50°; C12-C13-O15-C16 -177° | 0.38
- 5: C1-C2-N5-C6 -170°; C6-C7-C8-N9 -61°; C8-N9-O10-H37 -180°; C11-C12-C13-O14 25°; C12-C13-O15-C16 -174° | 1.71

CP(C)n1cnc(N)n1:

- 1: C1-P2-N4-C5 -128°; N6-C7-N8-H17 -27° | 0.00
- 2: C1-P2-N4-C5 -51°; N6-C7-N8-H17 -28° | 4.17

C=CCN(C=O)C[SiH3]:

- 1: C1-C2-C3-N4 121°; C2-C3-N4-C5 114°; C3-N4-C5-O6 180°; C3-N4-C7-Si8 -88° | 0.00
- 2: C1-C2-C3-N4 10°; C2-C3-N4-C5 -99°; C3-N4-C5-O6 177°; C3-N4-C7-Si8 91° | 0.01
- 3: C1-C2-C3-N4 -122°; C2-C3-N4-C5 -122°; C3-N4-C5-O6 -177°; C3-N4-C7-Si8 -105° | 0.58
- 4: C1-C2-C3-N4 118°; C2-C3-N4-C5 104°; C3-N4-C5-O6 4°; C3-N4-C7-Si8 -71° | 0.90
- 5: C1-C2-C3-N4 -117°; C2-C3-N4-C5 -102°; C3-N4-C5-O6 -3°; C3-N4-C7-Si8 75° | 0.92